# Calculated geometry (isolated molecules, Å, at the energy minimum)

28
C11H14ClNO
C -0.41 -0.93 0.85
H -1.48 -1.15 0.83
Cl -0.58 1.88 3.83
H -1.10 2.91 1.21
C -0.08 -0.03 -0.34
C -0.52 1.99 1.13
H -0.38 -0.90 3.01
H -0.95 -2.66 -3.15
H 0.81 -2.24 -1.44
H -1.89 1.10 -0.30
H -0.39 -1.27 -4.08
H 1.38 -0.84 -2.37
C 1.38 -0.03 2.31
N -0.12 2.89 -2.17
C 2.57 0.14 2.38
C -0.06 -0.25 2.19
C -0.45 2.18 -1.32
C -0.82 1.30 -0.21
H 3.62 0.30 2.45
H 0.54 2.26 1.18
H -1.92 0.81 2.26
H 0.13 -1.87 0.77
C 0.50 -1.45 -2.14
C -0.86 1.05 2.27
H 0.66 -2.68 -3.88
C -0.08 -2.05 -3.39
H 1.00 0.17 -0.36
O -0.49 -0.63 -1.54
SMILES: C#C[C@@H]1C[C@@H](OCC)[C@H](C#N)C[C@@H]1Cl

13
C6H4N2S
N -0.16 -0.86 -0.68
C 0.35 1.24 -1.55
N -0.02 -1.09 -4.17
H 0.10 1.03 2.89
H 0.56 2.01 -2.27
C -0.06 -0.14 0.40
C 0.07 -0.08 -1.79
H -0.31 -0.51 3.82
H -0.50 -1.76 1.72
C -0.25 -0.70 1.73
C -0.15 -0.02 2.87
S 0.33 1.53 0.13
C 0.02 -0.65 -3.10
SMILES: C=Cc1nc(C#N)cs1

18
C8H8O2
C -0.97 -0.13 -0.37
O -1.92 0.82 -0.61
H 2.37 1.82 -0.53
C 2.56 -0.19 0.05
H 1.07 1.21 0.51
H -2.80 -0.26 2.35
O 0.99 0.75 -1.51
H -0.57 -1.48 1.28
H 3.82 -1.99 0.63
C 1.73 0.96 -0.33
H 0.59 -1.26 -1.19
C 3.22 -1.15 0.36
C 0.07 -0.33 -1.41
C -1.18 -0.70 0.84
C -2.33 -0.07 1.40
H -3.54 1.55 0.44
C -2.73 0.84 0.48
H -0.39 -0.40 -2.40
SMILES: C#CCOCc1ccco1

28
C14H11FN2
C 4.07 1.69 0.31
C -1.32 -1.81 0.01
H 1.93 2.36 -1.14
C 1.94 -1.34 -0.01
C 2.99 -0.50 0.35
C -3.24 1.44 -0.08
H 0.06 -2.77 -1.30
C -2.82 0.16 -0.40
H -0.79 -1.39 -2.01
H -3.99 1.94 -0.68
C -1.35 0.25 1.47
H -0.60 -0.18 2.12
C -1.85 -0.45 0.39
C 0.88 -0.86 -0.77
H -1.46 2.11 2.55
H 3.81 -0.88 0.95
H 0.07 0.86 -1.77
F -0.73 -2.40 1.12
H 1.94 -2.37 0.32
C -1.84 1.53 1.71
C 0.89 0.48 -1.18
C 2.98 0.83 -0.06
H -2.14 -2.46 -0.29
C -0.28 -1.75 -1.11
H -3.25 -0.35 -1.25
N 4.94 2.39 0.61
C 1.93 1.32 -0.83
N -2.76 2.14 0.96
SMILES: N#Cc1ccc(C[C@@H](F)c2ccncc2)cc1

30
C12H13ClO3S
H -1.71 -0.70 2.27
C -2.60 2.16 1.81
H 1.86 -0.15 2.42
H -0.94 -0.78 -4.41
C -0.10 1.42 1.27
C -1.47 1.83 1.55
O -1.51 -1.75 -2.42
H 2.19 0.24 0.73
C 0.10 -0.12 1.21
C -0.63 -0.78 2.38
H 0.53 1.80 2.08
H -3.59 2.47 2.02
C 1.45 -0.47 -1.65
H -0.35 -1.78 -0.07
S 0.59 2.28 -0.19
C -0.16 1.37 -1.53
H 2.10 -1.89 0.26
C 1.60 -0.40 1.39
C 0.03 -0.16 -1.41
C -0.49 -0.70 -0.08
H 0.33 1.74 -2.43
Cl -1.91 1.73 -1.75
C 2.59 -0.76 -1.90
C -0.74 -0.84 -2.56
H -0.35 -0.31 3.32
H 3.60 -1.01 -2.11
H -1.57 -0.53 -0.07
O 1.93 -1.76 1.20
O -0.41 -0.31 -3.75
H -0.36 -1.83 2.42
SMILES: C#C[C@@H]1S[C@H](Cl)[C@](C#C)(C(=O)O)C[C@@]1(C)CO

36
C12H24
H -0.12 0.35 2.41
H 0.72 -2.29 -0.44
H 0.55 1.30 -1.72
H -2.94 1.31 1.58
C -0.71 -0.39 1.86
H 1.92 -1.19 2.13
H -3.35 2.18 0.11
H 2.34 -1.62 -0.26
H -0.16 -1.99 3.21
H 0.37 2.57 0.30
H 2.44 0.74 -3.08
C -2.84 1.30 0.49
C 0.90 0.27 -1.64
H -3.37 0.42 0.11
C -0.65 2.50 0.65
H 2.98 0.83 -1.40
H 1.36 0.55 0.41
C -0.69 -0.05 0.37
H 1.68 -2.89 1.76
H 0.37 -1.62 -2.58
C 1.31 -1.55 0.11
H -1.01 -0.54 -2.35
C 2.35 0.27 -2.10
H -1.73 -0.33 2.25
C -0.14 -1.78 2.14
H -0.77 -2.53 1.65
H -1.28 -0.83 -0.14
H 0.17 -0.22 -3.62
H 2.76 -0.74 -2.18
C 0.06 -0.58 -2.60
C 1.28 -1.89 1.59
H -1.38 1.41 -1.03
H -0.64 2.45 1.74
C 0.75 -0.15 -0.17
C -1.38 1.29 0.06
H -1.17 3.42 0.37
SMILES: CC(C)[C@@H]1CCCC[C@H]1C(C)C